Reaction enthalpies from bond strengths (computed, gas phase, 298.15 K, bond dissociation enthalpies in kJ/mol, ±1.9 kJ/mol)

SC1CCC(Cl)C1 + N (ammonia) -> NS + ClC1CCCC1 (chlorocyclopentane): ΔH 63.6 kJ/mol
  broken: S-C in SC1CCC(Cl)C1 298.7, N-H in N (ammonia) 448.6
  formed: S-N in NS 278.6, C-H in ClC1CCCC1 (chlorocyclopentane) 405.1